**Calculated reaction energies (isolated molecules, 298.15 K, ±2 to 4 kJ/mol)**

reaction: type; reaction enthalpy (kJ/mol); ΔG (kJ/mol)
- CC(C)(C)c1cccc(CCC(=O)O)c1 → CCc1cccc(C(C)(C)C)c1 + carbon dioxide, O=C=O: loss of carbon dioxide; -24; -72
- CC(C)(C)c1cccc(CCC(=O)O)c1 + chlorine, ClCl → CC(C)(C)c1cc(Cl)cc(CCC(=O)O)c1 + hydrogen chloride, Cl: chlorination of the aromatic ring; -126; -123
- CC(C)(C)c1cccc(CCC(=O)O)c1 + chlorine, ClCl → CC(C)(CCl)c1cccc(CCC(=O)O)c1 + hydrogen chloride, Cl: chlorination of a saturated carbon; -125; -120
- CC(C)(C)c1cccc(CCC(=O)O)c1 + nitric acid, O[N+](=O)[O-] → CC(C)(C)c1cc(CCC(=O)O)cc([N+](=O)[O-])c1 + water, O: nitration of the aromatic ring with nitric acid; -133; -127
- CC(C)(C)c1cccc(CCC(=O)O)c1 + chlorine, ClCl → CC(C)(C)c1cccc(CC(Cl)C(=O)O)c1 + hydrogen chloride, Cl: chlorination of a saturated carbon; -110; -107
- CC(C)(C)c1cccc(CCC(=O)O)c1 + nitric acid, O[N+](=O)[O-] → CC(C)(C)c1cc(CCC(=O)O)ccc1[N+](=O)[O-] + water, O: nitration of the aromatic ring with nitric acid; -101; -94
- CC(C)(C)c1cccc(CCC(=O)O)c1 + methylamine, CN → CNC(=O)CCc1cccc(C(C)(C)C)c1 + water, O: condensation of the acid with methylamine; -32; -29
- CC(C)(C)c1cccc(CCC(=O)O)c1 + chlorine, ClCl → CC(C)(C)c1cc(CCC(=O)O)ccc1Cl + hydrogen chloride, Cl: chlorination of the aromatic ring; -109; -106
- CSc1cnc(SC)nc1 + chlorine, ClCl → CSc1cnc(SCCl)nc1 + hydrogen chloride, Cl: chlorination of a saturated carbon; -109; -106
- CSc1cnc(SC)nc1 + hydrogen peroxide, OO → CSc1cnc(S(C)=O)nc1 + water, O: oxidation of the sulfur atom with hydrogen peroxide; -184; -179
- CSc1cnc(SC)nc1 + chlorine, ClCl → CSc1ncc(SC)c(Cl)n1 + hydrogen chloride, Cl: chlorination of the aromatic ring; -130; -127
- CSc1cnc(SC)nc1 + chlorine, ClCl → CSc1ncc(SCCl)cn1 + hydrogen chloride, Cl: chlorination of a saturated carbon; -115; -112
- CSc1cnc(SC)nc1 + hydrogen peroxide, OO → CSc1ncc(S(C)=O)cn1 + water, O: oxidation of the sulfur atom with hydrogen peroxide; -208; -202
- CSc1cnc(SC)nc1 + nitric acid, O[N+](=O)[O-] → CSc1ncc(SC)c([N+](=O)[O-])n1 + water, O: nitration of the aromatic ring with nitric acid; -108; -103
- C(#Cc1ccncn1)c1ccc2occc2c1 + chlorine, ClCl → Clc1cc2occc2cc1C#Cc1ccncn1 + hydrogen chloride, Cl: chlorination of the aromatic ring; -117; -114
- C(#Cc1ccncn1)c1ccc2occc2c1 + nitric acid, O[N+](=O)[O-] → O=[N+]([O-])c1c(C#Cc2ccncn2)ccc2occc12 + water, O: nitration of the aromatic ring with nitric acid; -108; -101
- C(#Cc1ccncn1)c1ccc2occc2c1 + hydrogen, [H][H] → C(=Cc1ccncn1)c1ccc2occc2c1: hydrogenation of the C#C bond to C=C; -182; -144
- C(#Cc1ccncn1)c1ccc2occc2c1 + nitric acid, O[N+](=O)[O-] → O=[N+]([O-])c1cc2occc2cc1C#Cc1ccncn1 + water, O: nitration of the aromatic ring with nitric acid; -108; -101
- C(#Cc1ccncn1)c1ccc2occc2c1 + methane, C → C#Cc1ccncn1 + Cc1ccc2occc2c1: exchange of groups with methane; 42; 30
- C(#Cc1ccncn1)c1ccc2occc2c1 + chlorine, ClCl → Clc1cc(C#Cc2ccncn2)cc2ccoc12 + hydrogen chloride, Cl: chlorination of the aromatic ring; -113; -110
- CN(C)N1CCC(C2CC2)CC1=O + hydrogen, [H][H] → CCCC1CCN(N(C)C)C(=O)C1: opening of the three-membered ring with hydrogen; -148; -116
- CN(C)N1CCC(C2CC2)CC1=O + chlorine, ClCl → CN(C)N1CC(Cl)C(C2CC2)CC1=O + hydrogen chloride, Cl: chlorination of a saturated carbon; -128; -124
- CN(C)N1CCC(C2CC2)CC1=O + hydrogen, [H][H] → CC(C)C1CCN(N(C)C)C(=O)C1: opening of the three-membered ring with hydrogen; -151; -118
- CN(C)N1CCC(C2CC2)CC1=O + chlorine, ClCl → CN(C)N1CCC(Cl)(C2CC2)CC1=O + hydrogen chloride, Cl: chlorination of a saturated carbon; -136; -130
- CC(=O)N1CCC(N(C)C)CC1=O + chlorine, ClCl → CC(=O)N1CCC(N(C)C)C(Cl)C1=O + hydrogen chloride, Cl: chlorination of a saturated carbon; -107; -105
- CC(=O)N1CCC(N(C)C)CC1=O + chlorine, ClCl → CN(C)C1CCN(C(=O)CCl)C(=O)C1 + hydrogen chloride, Cl: chlorination of a saturated carbon; -101; -97
- CC(=O)N1CCC(N(C)C)CC1=O + methane, C → ethane, CC + CN(C)C1CCN(C=O)C(=O)C1: exchange of groups with methane; 28; 22
- N#CCCC(O)CO + methane, C → CCCC#N + ethylene glycol, OCCO: exchange of groups with methane; 30; 20
- N#CCCC(O)CO → N#CCCC(=O)CO + hydrogen, [H][H]: loss of hydrogen from the alcohol; 64; 25
- N#CCCC(O)CO + methane, C → CC(O)CCC#N + methanol, CO: exchange of groups with methane; 27; 18
- N#CCCC(O)CO → N#CCCC=CO + water, O: loss of water; 38; -8
- N#CCCC(O)CO + chlorine, ClCl → N#CCCC(O)C(O)Cl + hydrogen chloride, Cl: chlorination of a saturated carbon; -145; -141
- N#CCCC(O)CO → N#CCCC(O)C=O + hydrogen, [H][H]: loss of hydrogen from the alcohol; 81; 44
- N#CCCC(O)CO → N#CCC=CCO + water, O: loss of water; 57; 8
- N#CCCC(O)CO + chlorine, ClCl → N#CC(Cl)CC(O)CO + hydrogen chloride, Cl: chlorination of a saturated carbon; -100; -98